Calculated electron affinities of radicals (gas phase, 298.15 K, ±2 kJ/mol):

radical: anion | electron affinity (kJ/mol)
[NH]Cc1cccc(CCS)c1: [NH-]Cc1cccc(CCS)c1 | 107.9
CC(C)[CH]C(=O)O: CC(C)[CH-]C(=O)O | 164.9
CN(C)c1cocc1C[O]: CN(C)c1cocc1C[O-] | 201.4
NCc1cccc(CC[S])c1: NCc1cccc(CC[S-])c1 | 221.5
C#CC1=Cc2cccc(CN)c2[N]1: C#Cc1cc2cccc(CN)c2[n-]1 | 280.5
[C]#Cc1cc2cccc(CN)c2[nH]1: [C-]#Cc1cc2cccc(CN)c2[nH]1 | 293.1
CC(C)CC([O])=O: CC(C)CC(=O)[O-] | 324.9